# Conformers of CC(=O)[C@@H]1CCC(=O)[C@@H](N)C1 (calculated, gas phase, atoms numbered as in the SMILES, hydrogens last, ±0.1 kcal/mol)

conformer,shape,relative energy (kcal/mol)
1,C1-C2-C4-C5 -160°; C7-C9-N10-H21 48°,0.00
2,C1-C2-C4-C5 -74°; C7-C9-N10-H21 -35°,2.64
3,C1-C2-C4-C5 -91°; C7-C9-N10-H21 -60°,2.70
4,C1-C2-C4-C5 80°; C7-C9-N10-H21 173°,2.80
5,C1-C2-C4-C5 -86°; C7-C9-N10-H21 -176°,3.89